Effects of one substituent, computed (isolated molecules, 298.15 K, machine-learned potential, ±0.5 kcal/mol)

**Bond dissociation enthalpy**

substituent: molecule | product | bond dissociation enthalpy (kcal/mol)
- dimethylamino: CN(C)c1ccc(CO)s1 | CN(C)c1c[c]c(CO)s1 + [H] | 114.7
- methoxy: COc1ccc(CO)s1 | COc1c[c]c(CO)s1 + [H] | 114.9
- nitro: O=[N+]([O-])c1ccc(CO)s1 | O=[N+]([O-])c1c[c]c(CO)s1 + [H] | 116.0
- hydroxy: OCc1ccc(O)s1 | OCc1[c]cc(O)s1 + [H] | 115.1
- cyano: N#Cc1ccc(CO)s1 | N#Cc1c[c]c(CO)s1 + [H] | 116.2
- methoxycarbonyl: COC(=O)c1ccc(CO)s1 | COC(=O)c1c[c]c(CO)s1 + [H] | 115.8
- acetoxy: CC(=O)Oc1ccc(CO)s1 | CC(=O)Oc1c[c]c(CO)s1 + [H] | 115.1
- benzyl: OCc1ccc(Cc2ccccc2)s1 | OCc1[c]cc(Cc2ccccc2)s1 + [H] | 115.1
- carboxy: O=C(O)c1ccc(CO)s1 | O=C(O)c1c[c]c(CO)s1 + [H] | 115.8
- acetamido: CC(=O)Nc1ccc(CO)s1 | CC(=O)Nc1c[c]c(CO)s1 + [H] | 115.3
- isopropyl: CC(C)c1ccc(CO)s1 | CC(C)c1c[c]c(CO)s1 + [H] | 115.2
- hydroxymethyl: OCc1ccc(CO)s1 | OCc1[c]cc(CO)s1 + [H] | 115.4
- H: OCc1cccs1 (2-hydroxymethylthiophene) | OCc1[c]ccs1 + [H] | 115.4
- methylthio: CSc1ccc(CO)s1 | CSc1c[c]c(CO)s1 + [H] | 115.1
- vinyl: C=Cc1ccc(CO)s1 | C=Cc1c[c]c(CO)s1 + [H] | 115.4
- cyclopropyl: OCc1ccc(C2CC2)s1 | OCc1[c]cc(C2CC2)s1 + [H] | 115.1
- methyl: Cc1ccc(CO)s1 | Cc1c[c]c(CO)s1 + [H] | 115.2
- methylsulfonyl: CS(=O)(=O)c1ccc(CO)s1 | CS(=O)(=O)c1c[c]c(CO)s1 + [H] | 115.8
- fluoro: OCc1ccc(F)s1 | OCc1[c]cc(F)s1 + [H] | 115.4
- carbamoyl: NC(=O)c1ccc(CO)s1 | NC(=O)c1c[c]c(CO)s1 + [H] | 115.7

- fluoro: CC(C)(F)C[N+](=O)[O-] | C[C](C)F + [CH2][N+](=O)[O-] | 88.6
- ethynyl: C#CC(C)(C)C[N+](=O)[O-] | C#C[C](C)C + [CH2][N+](=O)[O-] | 75.9
- hydroxy: CC(C)(O)C[N+](=O)[O-] | C[C](C)O + [CH2][N+](=O)[O-] | 87.9
- phenyl: CC(C)(C[N+](=O)[O-])c1ccccc1 | C[C](C)c1ccccc1 + [CH2][N+](=O)[O-] | 76.1
- cyano: CC(C)(C#N)C[N+](=O)[O-] | C[C](C)C#N + [CH2][N+](=O)[O-] | 76.8
- isopropyl: CC(C)C(C)(C)C[N+](=O)[O-] | C[C](C)C(C)C + [CH2][N+](=O)[O-] | 86.7
- cyclopropyl: CC(C)(C[N+](=O)[O-])C1CC1 | C[C](C)C1CC1 + [CH2][N+](=O)[O-] | 86.2
- carbamoyl: CC(C)(C[N+](=O)[O-])C(N)=O | C[C](C)C(N)=O + [CH2][N+](=O)[O-] | 81.8
- trifluoromethyl: CC(C)(C[N+](=O)[O-])C(F)(F)F | C[C](C)C(F)(F)F + [CH2][N+](=O)[O-] | 86.5
- bromo: CC(C)(Br)C[N+](=O)[O-] | C[C](C)Br + [CH2][N+](=O)[O-] | 86.7
- chloro: CC(C)(Cl)C[N+](=O)[O-] | C[C](C)Cl + [CH2][N+](=O)[O-] | 85.8
- methylthio: CSC(C)(C)C[N+](=O)[O-] | CS[C](C)C + [CH2][N+](=O)[O-] | 82.7
- carboxy: CC(C)(C[N+](=O)[O-])C(=O)O | C[C](C)C(=O)O + [CH2][N+](=O)[O-] | 79.4
- dimethylamino: CN(C)C(C)(C)C[N+](=O)[O-] | C[C](C)N(C)C + [CH2][N+](=O)[O-] | 80.8
- vinyl: C=CC(C)(C)C[N+](=O)[O-] | C=C[C](C)C + [CH2][N+](=O)[O-] | 73.3
- methyl: CC(C)(C)C[N+](=O)[O-] | C[C](C)C + [CH2][N+](=O)[O-] | 88.2
- acetamido: CC(=O)NC(C)(C)C[N+](=O)[O-] | C[C](C)NC(C)=O + [CH2][N+](=O)[O-] | 86.3
- nitro: CC(C)(C[N+](=O)[O-])[N+](=O)[O-] | C[C](C)[N+](=O)[O-] + [CH2][N+](=O)[O-] | 80.6
- tert-butyl: CC(C)(C)C(C)(C)C[N+](=O)[O-] | C[C](C)C(C)(C)C + [CH2][N+](=O)[O-] | 85.3
- acetyl: CC(=O)C(C)(C)C[N+](=O)[O-] | C[C](C)C(C)=O + [CH2][N+](=O)[O-] | 78.7

**Proton affinity**

substituent: molecule | product | proton affinity (kcal/mol)
- amino: NN1CCC(S)CC1 | N[NH+]1CCC(S)CC1 | 225.1
- fluoro: FN1CCC(S)CC1 | F[NH+]1CCC(S)CC1 | 208.9
- aminomethyl: NCN1CCC(S)CC1 | NC[NH+]1CCC(S)CC1 | 232.7
- trifluoromethyl: FC(F)(F)N1CCC(S)CC1 | FC(F)(F)[NH+]1CCC(S)CC1 | 205.4
- dimethylamino: CN(C)N1CCC(S)CC1 | CN(C)[NH+]1CCC(S)CC1 | 228.3
- acetamido: CC(=O)NN1CCC(S)CC1 | CC(=O)N[NH+]1CCC(S)CC1 | 224.3
- H: SC1CCNCC1 | SC1CC[NH2+]CC1 | 224.7
- chloro: SC1CCN(Cl)CC1 | SC1CC[NH+](Cl)CC1 | 211.7
- vinyl: C=CN1CCC(S)CC1 | C=C[NH+]1CCC(S)CC1 | 222.0
- cyano: N#CN1CCC(S)CC1 | N#C[NH+]1CCC(S)CC1 | 193.8
- isopropyl: CC(C)N1CCC(S)CC1 | CC(C)[NH+]1CCC(S)CC1 | 232.1
- ethyl: CCN1CCC(S)CC1 | CC[NH+]1CCC(S)CC1 | 231.2
- cyclopropyl: SC1CCN(C2CC2)CC1 | SC1CC[NH+](C2CC2)CC1 | 227.9
- ethynyl: C#CN1CCC(S)CC1 | C#C[NH+]1CCC(S)CC1 | 210.4
- mercapto: SC1CCN(S)CC1 | SC1CC[NH+](S)CC1 | 214.9
- benzyl: SC1CCN(Cc2ccccc2)CC1 | SC1CC[NH+](Cc2ccccc2)CC1 | 233.1
- hydroxy: ON1CCC(S)CC1 | O[NH+]1CCC(S)CC1 | 216.6
- methylthio: CSN1CCC(S)CC1 | CS[NH+]1CCC(S)CC1 | 220.3
- bromo: SC1CCN(Br)CC1 | SC1CC[NH+](Br)CC1 | 214.6
- acetoxy: CC(=O)ON1CCC(S)CC1 | CC(=O)O[NH+]1CCC(S)CC1 | 222.7